Conformers (calculated, gas phase, atoms numbered as in the SMILES, hydrogens last, machine-learned potential, ±0.1 kcal/mol)

**CO/C(C[C@@H]1CO1)=N\CSC**

conformer: shape | relative energy (kcal/mol)
1: C1-O2-C3-C4 -8°; O2-C3-C4-C5 93°; C3-C4-C5-C6 38°; C3-N8-C9-S10 -101°; N8-C9-S10-C11 74° | 0.00
2: C1-O2-C3-C4 -4°; O2-C3-C4-C5 90°; C3-C4-C5-C6 35°; C3-N8-C9-S10 87°; N8-C9-S10-C11 67° | 1.04
3: C1-O2-C3-C4 -1°; O2-C3-C4-C5 179°; C3-C4-C5-C6 -96°; C3-N8-C9-S10 -88°; N8-C9-S10-C11 -65° | 1.15
4: C1-O2-C3-C4 -11°; O2-C3-C4-C5 -86°; C3-C4-C5-C6 153°; C3-N8-C9-S10 -87°; N8-C9-S10-C11 -67° | 1.22
5: C1-O2-C3-C4 -4°; O2-C3-C4-C5 90°; C3-C4-C5-C6 36°; C3-N8-C9-S10 179°; N8-C9-S10-C11 61° | 1.64

**CN[C@@]1(CCO)CC[C@@](Cl)(NC(=O)[C@@H]2CCC[C@@H]2C)SC1**

1: C1-N2-C3-C4 61°; N2-C3-C4-C5 159°; C3-C4-C5-O6 62°; C4-C5-O6-H30 -180°; C8-C9-N11-C12 -56°; N2 on C3 axial; C4 on C3 equatorial; Cl10 on C9 axial; N11 on C9 equatorial | 0.00
2: C1-N2-C3-C4 68°; N2-C3-C4-C5 55°; C3-C4-C5-O6 -63°; C4-C5-O6-H30 50°; C8-C9-N11-C12 53°; hydrogen bond O6-H···N2 1.98 Å | 2.19
3: C1-N2-C3-C4 76°; N2-C3-C4-C5 -166°; C3-C4-C5-O6 -65°; C4-C5-O6-H30 85°; C8-C9-N11-C12 65° | 2.53
4: C1-N2-C3-C4 56°; N2-C3-C4-C5 166°; C3-C4-C5-O6 -84°; C4-C5-O6-H30 -180°; C8-C9-N11-C12 176°; N2 on C3 axial; C4 on C3 equatorial; Cl10 on C9 axial; N11 on C9 equatorial | 2.95
5: C1-N2-C3-C4 -69°; N2-C3-C4-C5 -48°; C3-C4-C5-O6 -174°; C4-C5-O6-H30 -67°; C8-C9-N11-C12 57°; N2 on C3 axial; C4 on C3 equatorial; Cl10 on C9 axial; N11 on C9 equatorial | 3.71

**CN[C@@]1(CCO)CC[C@@](Cl)(NC(=O)[C@@H]2CCC[C@H]2C)SC1**

1: C1-N2-C3-C4 61°; N2-C3-C4-C5 55°; C3-C4-C5-O6 79°; C4-C5-O6-H30 66°; C8-C9-N11-C12 59°; N2 on C3 axial; C4 on C3 equatorial; Cl10 on C9 axial; N11 on C9 equatorial | 0.00
2: C1-N2-C3-C4 57°; N2-C3-C4-C5 166°; C3-C4-C5-O6 169°; C4-C5-O6-H30 175°; C8-C9-N11-C12 -53°; N2 on C3 axial; C4 on C3 equatorial; Cl10 on C9 axial; N11 on C9 equatorial | 0.37
3: C1-N2-C3-C4 -169°; N2-C3-C4-C5 -60°; C3-C4-C5-O6 62°; C4-C5-O6-H30 -47°; C8-C9-N11-C12 -56°; hydrogen bond O6-H···N2 2.00 Å | 1.69
4: C1-N2-C3-C4 63°; N2-C3-C4-C5 70°; C3-C4-C5-O6 -62°; C4-C5-O6-H30 -177°; C8-C9-N11-C12 65°; hydrogen bond N2-H···O6 2.21 Å | 2.73
5: C1-N2-C3-C4 174°; N2-C3-C4-C5 -65°; C3-C4-C5-O6 64°; C4-C5-O6-H30 -37°; C8-C9-N11-C12 53°; hydrogen bond O6-H···N2 1.93 Å | 2.87